# Geometry and vibrations (computed, isolated molecules, Å, at the energy minimum)

## C#CCO/C=C\CCO, C7H10O2

Frequencies (harmonic, cm-1): 40, 53, 88, 121, 180, 236, 258, 310, 350, 387, 414, 538, 580, 647, 680, 689, 782, 856, 898, 933, 948, 976, 1014, 1050, 1099, 1122, 1154, 1209, 1233, 1280, 1314, 1349, 1374, 1390, 1427, 1438, 1484, 1497, 1522, 1722, 2176, 2998, 3028, 3048, 3097, 3115, 3128, 3143, 3182, 3460, 3790
Zero-point energy: 98.4 kcal/mol
Entropy at 298.15 K (vibrations below 60 cm^-1 counted as 60): 415.3 J/(mol K)
Rotational constants (GHz): 2.248, 1.195, 0.878

19
C#CCO/C=C\CCO
C 2.32 1.43 1.25
C 2.28 0.28 0.90
C 2.17 -1.11 0.46
O 0.87 -1.43 0.01
C 0.51 -0.75 -1.13
C -0.74 -0.36 -1.36
C -1.87 -0.50 -0.39
C -2.20 0.84 0.27
O -1.15 1.30 1.10
H 2.35 2.44 1.57
H 2.38 -1.79 1.29
H 2.91 -1.30 -0.33
H 1.32 -0.58 -1.84
H -0.93 0.13 -2.30
H -2.76 -0.86 -0.91
H -1.62 -1.22 0.38
H -2.44 1.58 -0.50
H -3.07 0.73 0.91
H -0.32 1.19 0.63

## C#CCO/C=C/c1ccccc1, C11H10O

Frequencies (harmonic, cm-1): 31, 56, 89, 132, 173, 228, 253, 316, 342, 406, 410, 465, 520, 582, 628, 646, 666, 684, 705, 760, 832, 854, 878, 921, 930, 958, 985, 996, 1002, 1017, 1046, 1052, 1100, 1172, 1187, 1202, 1258, 1299, 1317, 1343, 1359, 1368, 1401, 1482, 1496, 1534, 1624, 1652, 1697, 2178, 3039, 3125, 3173, 3179, 3189, 3191, 3197, 3208, 3210, 3462
Zero-point energy: 110.4 kcal/mol
Entropy at 298.15 K (vibrations below 60 cm^-1 counted as 60): 434.1 J/(mol K)
Rotational constants (GHz): 2.277, 0.449, 0.385

22
C#CCO/C=C/c1ccccc1
C -0.60 -4.05 0.50
C -0.54 -3.26 1.40
C -0.48 -2.29 2.50
O 0.70 -1.50 2.48
C 0.76 -0.53 1.53
C -0.13 -0.27 0.57
C 0.03 0.82 -0.40
C -0.61 0.73 -1.64
C -0.47 1.72 -2.59
C 0.31 2.84 -2.33
C 0.95 2.95 -1.10
C 0.80 1.96 -0.14
H -0.65 -4.75 -0.30
H -0.45 -2.82 3.45
H -1.36 -1.65 2.49
H 1.68 0.03 1.64
H -0.99 -0.91 0.43
H -1.22 -0.15 -1.85
H -0.97 1.62 -3.55
H 0.42 3.62 -3.07
H 1.55 3.82 -0.88
H 1.27 2.08 0.83

## C(=C/C1CC1)/OCC1CC1, C9H14O

Frequencies (harmonic, cm-1): 12, 42, 61, 84, 120, 190, 265, 282, 330, 379, 461, 548, 681, 741, 776, 781, 826, 829, 848, 868, 915, 922, 928, 955, 971, 1022, 1049, 1052, 1064, 1072, 1080, 1132, 1139, 1143, 1202, 1204, 1206, 1212, 1224, 1227, 1280, 1296, 1349, 1375, 1442, 1473, 1474, 1476, 1514, 1516, 1524, 1725, 2994, 3039, 3143, 3146, 3148, 3152, 3157, 3178, 3182, 3194, 3229, 3234, 3243, 3246
Zero-point energy: 132.3 kcal/mol
Entropy at 298.15 K (vibrations below 60 cm^-1 counted as 60): 433.8 J/(mol K)
Rotational constants (GHz): 3.636, 0.485, 0.453

24
C(=C/C1CC1)/OCC1CC1
C 0.76 -0.45 1.19
C -0.20 -1.12 1.82
C -1.50 -1.49 1.23
C -2.72 -1.52 2.11
C -2.13 -2.80 1.62
O 0.63 -0.05 -0.11
C 1.63 0.86 -0.54
C 1.44 1.14 -1.99
C 1.91 2.47 -2.52
C 0.44 2.17 -2.40
H 1.70 -0.20 1.67
H -0.00 -1.42 2.85
H -1.64 -1.17 0.21
H -2.58 -1.26 3.15
H -3.65 -1.19 1.68
H -2.67 -3.35 0.86
H -1.60 -3.41 2.33
H 1.55 1.79 0.04
H 2.62 0.42 -0.35
H 1.56 0.28 -2.64
H 2.34 3.16 -1.81
H 2.35 2.49 -3.50
H -0.11 2.66 -1.61
H -0.12 2.00 -3.31

## C(=C/C1CC1)/OCC1CCC1, C10H16O

Frequencies (harmonic, cm-1): 7, 39, 54, 74, 111, 138, 194, 264, 278, 321, 402, 432, 547, 637, 685, 739, 775, 777, 799, 829, 865, 907, 914, 921, 922, 940, 971, 975, 990, 1016, 1050, 1072, 1091, 1137, 1139, 1149, 1189, 1204, 1205, 1214, 1225, 1237, 1259, 1261, 1274, 1278, 1287, 1305, 1349, 1366, 1425, 1469, 1474, 1484, 1491, 1513, 1515, 1522, 1725, 2988, 3030, 3052, 3057, 3070, 3072, 3116, 3124, 3136, 3142, 3147, 3159, 3183, 3195, 3228, 3243
Zero-point energy: 150.6 kcal/mol
Entropy at 298.15 K (vibrations below 60 cm^-1 counted as 60): 454.0 J/(mol K)
Rotational constants (GHz): 2.928, 0.393, 0.364

27
C(=C/C1CC1)/OCC1CCC1
C -1.01 -0.46 1.47
C -1.62 0.61 1.98
C -1.70 1.93 1.33
C -1.69 3.17 2.18
C -2.95 2.75 1.49
O -0.42 -0.43 0.24
C 0.33 -1.59 -0.07
C 0.92 -1.42 -1.44
C 1.90 -2.51 -1.94
C 2.74 -1.39 -2.59
C 2.05 -0.39 -1.63
H -0.98 -1.41 1.99
H -2.08 0.50 2.95
H -1.20 2.00 0.38
H -1.17 4.04 1.81
H -1.64 3.03 3.25
H -3.28 3.33 0.64
H -3.74 2.33 2.09
H 1.13 -1.73 0.67
H -0.32 -2.47 -0.04
H 0.13 -1.26 -2.17
H 1.50 -3.30 -2.58
H 2.43 -2.97 -1.10
H 3.82 -1.48 -2.54
H 2.44 -1.22 -3.62
H 2.62 -0.26 -0.71
H 1.79 0.59 -2.02

## C(=C\C1CCC1)/OCc1ccncc1, C12H15NO

Frequencies (harmonic, cm-1): 27, 33, 49, 98, 107, 172, 182, 235, 290, 310, 382, 387, 417, 436, 484, 549, 621, 675, 680, 739, 784, 803, 818, 826, 831, 890, 913, 937, 949, 961, 979, 992, 995, 1005, 1008, 1040, 1049, 1089, 1103, 1110, 1184, 1202, 1205, 1227, 1242, 1250, 1255, 1256, 1265, 1271, 1282, 1300, 1314, 1348, 1355, 1397, 1411, 1446, 1482, 1491, 1496, 1517, 1531, 1613, 1649, 1704, 3027, 3048, 3053, 3058, 3068, 3098, 3114, 3117, 3133, 3165, 3168, 3174, 3186, 3194, 3210
Zero-point energy: 155.1 kcal/mol
Entropy at 298.15 K (vibrations below 60 cm^-1 counted as 60): 472.0 J/(mol K)
Rotational constants (GHz): 1.066, 0.380, 0.325

29
C(=C\C1CCC1)/OCc1ccncc1
C 1.89 -0.61 -0.08
C 0.83 -0.39 0.70
C 0.95 0.31 2.01
C 0.34 -0.34 3.28
C -0.07 1.07 3.75
C 0.05 1.54 2.28
O 1.92 -1.23 -1.29
C 0.71 -1.78 -1.75
C -0.28 -0.75 -2.25
C -1.62 -1.08 -2.39
C -2.50 -0.13 -2.89
N -2.14 1.10 -3.24
C -0.85 1.41 -3.10
C 0.11 0.53 -2.62
H 2.88 -0.28 0.20
H -0.16 -0.69 0.40
H 1.99 0.57 2.20
H 0.99 -0.93 3.91
H -0.54 -0.93 3.01
H 0.71 1.52 4.37
H -1.03 1.18 4.25
H -0.90 1.43 1.76
H 0.46 2.52 2.08
H 0.25 -2.39 -0.97
H 0.98 -2.44 -2.58
H -1.99 -2.06 -2.11
H -3.55 -0.37 -3.01
H -0.56 2.41 -3.38
H 1.14 0.84 -2.52

## C(=C/[C@@H]1CO1)/OCC1CC1, C8H12O2

Frequencies (harmonic, cm-1): 23, 50, 60, 95, 139, 235, 271, 298, 360, 402, 485, 568, 696, 766, 778, 815, 834, 844, 855, 924, 938, 947, 962, 995, 1031, 1054, 1079, 1099, 1122, 1136, 1156, 1168, 1191, 1202, 1220, 1228, 1257, 1280, 1332, 1366, 1378, 1440, 1472, 1477, 1505, 1522, 1529, 1723, 3018, 3103, 3106, 3144, 3146, 3151, 3168, 3169, 3200, 3205, 3233, 3246
Zero-point energy: 117.5 kcal/mol
Entropy at 298.15 K (vibrations below 60 cm^-1 counted as 60): 426.0 J/(mol K)
Rotational constants (GHz): 3.205, 0.552, 0.507

22
C(=C/[C@@H]1CO1)/OCC1CC1
C 0.45 0.08 -1.37
C 1.58 0.78 -1.26
C 1.75 1.91 -0.34
C 2.65 3.03 -0.67
O 3.05 2.03 0.27
O -0.68 0.40 -0.69
C -1.58 -0.68 -0.52
C -1.12 -1.65 0.52
C -1.31 -1.29 1.97
C -2.17 -2.36 1.34
H 0.37 -0.77 -2.04
H 2.43 0.49 -1.87
H 0.93 2.10 0.33
H 3.18 3.01 -1.61
H 2.46 4.00 -0.25
H -1.73 -1.18 -1.48
H -2.53 -0.23 -0.22
H -0.23 -2.22 0.28
H -1.77 -0.34 2.18
H -0.55 -1.60 2.67
H -1.98 -3.39 1.62
H -3.20 -2.12 1.14